Computed conformers (isolated molecules, atoms numbered as in the SMILES, hydrogens last, from a machine-learned potential, ±0.4 kJ/mol)

**ClC/C=C/C=C/C=C/Oc1ccccc1**

conformer: shape, relative energy (kJ/mol)
- 1: Cl1-C2-C3-C4 -116°; C3-C4-C5-C6 179°; C5-C6-C7-C8 179°; C7-C8-O9-C10 -156°; C8-O9-C10-C11 -152°, 0.00
- 2: Cl1-C2-C3-C4 -116°; C3-C4-C5-C6 -180°; C5-C6-C7-C8 -179°; C7-C8-O9-C10 156°; C8-O9-C10-C11 -29°, 0.08
- 3: Cl1-C2-C3-C4 -114°; C3-C4-C5-C6 -179°; C5-C6-C7-C8 -179°; C7-C8-O9-C10 -2°; C8-O9-C10-C11 -83°, 2.13
- 4: Cl1-C2-C3-C4 1°; C3-C4-C5-C6 -179°; C5-C6-C7-C8 -179°; C7-C8-O9-C10 -1°; C8-O9-C10-C11 98°, 6.16
- 5: Cl1-C2-C3-C4 -115°; C3-C4-C5-C6 -180°; C5-C6-C7-C8 -32°; C7-C8-O9-C10 150°; C8-O9-C10-C11 -29°, 11.90

**ClC/C=C/C=C\C=C/Oc1ccccc1**

- 1: Cl1-C2-C3-C4 -116°; C3-C4-C5-C6 179°; C5-C6-C7-C8 -176°; C7-C8-O9-C10 -155°; C8-O9-C10-C11 30°, 0.00
- 2: Cl1-C2-C3-C4 116°; C3-C4-C5-C6 180°; C5-C6-C7-C8 -178°; C7-C8-O9-C10 -155°; C8-O9-C10-C11 29°, 0.05
- 3: Cl1-C2-C3-C4 0°; C3-C4-C5-C6 180°; C5-C6-C7-C8 -178°; C7-C8-O9-C10 -154°; C8-O9-C10-C11 -153°, 2.70

**O=C1CC[C@H](Cl)N1**

- 1: differs in other angles, 0.00
- 2: differs in other angles, 10.34

**CCO[C@H]1C[C@H]2NCN[C@]2(OC)[C@H]1OC(C)C**

- 1: C1-C2-O3-C4 179°; C2-O3-C4-C5 -57°; N9-C10-O11-C12 -54°; C10-C13-O14-C15 -168°; C13-O14-C15-C16 -158°, 0.00
- 2: C1-C2-O3-C4 -173°; C2-O3-C4-C5 -58°; N9-C10-O11-C12 -57°; C10-C13-O14-C15 -77°; C13-O14-C15-C16 -73°, 5.74
- 3: C1-C2-O3-C4 -87°; C2-O3-C4-C5 151°; N9-C10-O11-C12 -64°; C10-C13-O14-C15 -114°; C13-O14-C15-C16 -167°, 8.75

**CCO[C@H]1C[C@H]2NCN[C@]2(OC)[C@@H]1OC(C)C**

- 1: C1-C2-O3-C4 -178°; C2-O3-C4-C5 164°; N9-C10-O11-C12 -60°; C10-C13-O14-C15 169°; C13-O14-C15-C16 -75°, 0.00
- 2: C1-C2-O3-C4 178°; C2-O3-C4-C5 162°; N9-C10-O11-C12 -77°; C10-C13-O14-C15 112°; C13-O14-C15-C16 -66°, 13.46
- 3: C1-C2-O3-C4 118°; C2-O3-C4-C5 -60°; N9-C10-O11-C12 -61°; C10-C13-O14-C15 83°; C13-O14-C15-C16 -152°, 18.69
- 4: C1-C2-O3-C4 76°; C2-O3-C4-C5 67°; N9-C10-O11-C12 -71°; C10-C13-O14-C15 169°; C13-O14-C15-C16 -82°, 19.71
- 5: C1-C2-O3-C4 -81°; C2-O3-C4-C5 165°; N9-C10-O11-C12 -56°; C10-C13-O14-C15 86°; C13-O14-C15-C16 -157°, 21.02

**CCO[C@H]1C[C@@H]2NCN[C@]2(OC)[C@H]1OC(C)C**

- 1: C1-C2-O3-C4 -83°; C2-O3-C4-C5 156°; N9-C10-O11-C12 -61°; C10-C13-O14-C15 -160°; C13-O14-C15-C16 -154°, 0.00
- 2: C1-C2-O3-C4 177°; C2-O3-C4-C5 166°; N9-C10-O11-C12 -43°; C10-C13-O14-C15 -101°; C13-O14-C15-C16 -87°, 2.63
- 3: C1-C2-O3-C4 70°; C2-O3-C4-C5 134°; N9-C10-O11-C12 -72°; C10-C13-O14-C15 -164°; C13-O14-C15-C16 -152°, 3.80
- 4: C1-C2-O3-C4 -168°; C2-O3-C4-C5 171°; N9-C10-O11-C12 -59°; C10-C13-O14-C15 -125°; C13-O14-C15-C16 166°, 7.76
- 5: C1-C2-O3-C4 -179°; C2-O3-C4-C5 150°; N9-C10-O11-C12 -67°; C10-C13-O14-C15 -132°; C13-O14-C15-C16 -79°, 8.91